**Proton affinities (calculated, gas phase, 298.15 K, ±0.5 kcal/mol)**

CS(=O)(=O)C1CNC1=O

ion formed: atom; proton affinity (kcal/mol)
CS(=O)(=O)C1CNC1=[OH+]: O; 201.2
CS(=O)(=[OH+])C1CNC1=O: O; 195.6

CS(=O)C1CNC1=O

CS(=[OH+])C1CNC1=O: O; 210.0
CS(=O)C1CNC1=[OH+]: O; 206.1

CSC1C(=O)NC1CF

CSC1C(=[OH+])NC1CF: O; 203.0
C[SH+]C1C(=O)NC1CF: S; 198.1

CSC1C(=O)NC1CO

CSC1C(=[OH+])NC1CO: O; 209.8
C[SH+]C1C(=O)NC1CO: S; 199.1
CSC1C(=O)NC1C[OH2+]: O; 197.5

NC(=O)C1CC(=O)N1

NC(=[OH+])C1CC(=O)N1: O; 204.7
NC(=O)C1CC(=[OH+])N1: O; 203.8

NC1CNC1=O

[NH3+]C1CNC1=O: N; 208.6
NC1CNC1=[OH+]: O; 207.7

NCC1NC(=O)C1S

[NH3+]CC1NC(=O)C1S: N; 219.1
NCC1NC(=[OH+])C1S: O; 209.7

O=C(O)C1C(=O)NC1O

O=C(O)C1C(=[OH+])NC1O: O; 200.1
O=C1NC(O)C1C(O)=[OH+]: O; 192.5